# Conformers (calculated, isolated molecules, atoms numbered as in the SMILES, hydrogens last, machine-learned potential, ±0.4 kJ/mol)

## O=C(O)/C=C/C=N\Cl

conformer: shape | relative energy (kJ/mol)
1: O1-C2-O3-H9 0°; O1-C2-C4-C5 0°; C4-C5-C6-N7 180° | 0.0
2: O1-C2-O3-H9 0°; O1-C2-C4-C5 180°; C4-C5-C6-N7 -180° | 0.6
3: O1-C2-O3-H9 0°; O1-C2-C4-C5 -2°; C4-C5-C6-N7 -27° | 16.0
4: O1-C2-O3-H9 0°; O1-C2-C4-C5 -177°; C4-C5-C6-N7 32° | 18.8
5: O1-C2-O3-H9 -180°; O1-C2-C4-C5 0°; C4-C5-C6-N7 180° | 24.9

## O=C(O)/C=C\C=N/Cl

1: O1-C2-O3-H9 0°; O1-C2-C4-C5 0°; C4-C5-C6-N7 -180° | 0.0
2: O1-C2-O3-H9 0°; O1-C2-C4-C5 179°; C4-C5-C6-N7 180° | 6.1
3: O1-C2-O3-H9 -179°; O1-C2-C4-C5 3°; C4-C5-C6-N7 179° | 24.2
4: O1-C2-O3-H9 -173°; O1-C2-C4-C5 -130°; C4-C5-C6-N7 -170° | 31.6

## O=C(O)/C=C\C=N\Cl

1: O1-C2-O3-H9 0°; O1-C2-C4-C5 -1°; C4-C5-C6-N7 180° | 0.0
2: O1-C2-O3-H9 0°; O1-C2-C4-C5 179°; C4-C5-C6-N7 180° | 6.0
3: O1-C2-O3-H9 -180°; O1-C2-C4-C5 0°; C4-C5-C6-N7 -180° | 23.7
4: O1-C2-O3-H9 -180°; O1-C2-C4-C5 -179°; C4-C5-C6-N7 -2°; hydrogen bond O3-H···N7 1.71 Å | 24.0
5: O1-C2-O3-H9 1°; O1-C2-C4-C5 -23°; C4-C5-C6-N7 -68° | 28.3

## O=C(O)/C=C/C=N/F

1: O1-C2-O3-H9 0°; O1-C2-C4-C5 0°; C4-C5-C6-N7 180° | 0.0
2: O1-C2-O3-H9 0°; O1-C2-C4-C5 179°; C4-C5-C6-N7 180° | 0.8
3: O1-C2-O3-H9 0°; O1-C2-C4-C5 0°; C4-C5-C6-N7 2° | 11.4
4: O1-C2-O3-H9 0°; O1-C2-C4-C5 180°; C4-C5-C6-N7 0° | 13.9
5: O1-C2-O3-H9 180°; O1-C2-C4-C5 0°; C4-C5-C6-N7 180° | 24.9

## O=C(O)/C=C\C=N/F

1: O1-C2-O3-H9 0°; O1-C2-C4-C5 -1°; C4-C5-C6-N7 -180° | 0.0
2: O1-C2-O3-H9 0°; O1-C2-C4-C5 178°; C4-C5-C6-N7 -179° | 6.5
3: O1-C2-O3-H9 180°; O1-C2-C4-C5 -1°; C4-C5-C6-N7 -178° | 24.0
4: O1-C2-O3-H9 -5°; O1-C2-C4-C5 149°; C4-C5-C6-N7 -52° | 26.3

## O=C(O)C/C=C/C=N/c1ccco1

1: O1-C2-O3-H14 0°; O1-C2-C4-C5 12°; C2-C4-C5-C6 132°; C5-C6-C7-N8 -179°; C7-N8-C9-C10 -179° | 0.0
2: O1-C2-O3-H14 1°; O1-C2-C4-C5 -126°; C2-C4-C5-C6 120°; C5-C6-C7-N8 -179°; C7-N8-C9-C10 180° | 2.0
3: O1-C2-O3-H14 1°; O1-C2-C4-C5 25°; C2-C4-C5-C6 9°; C5-C6-C7-N8 -179°; C7-N8-C9-C10 -179° | 8.4